# Bond dissociation enthalpies (calculated, isolated molecules, 298.15 K, machine-learned potential, ±0.6 kcal/mol)

## c1nnnc2nn[nH]c12

bond: radicals formed | bond dissociation enthalpy (kcal/mol)
C-H: [c]1nnnc2nn[nH]c12 + hydrogen atom, [H] | 105.2
N-H: c1nnnc2c1[N]N=N2 + hydrogen atom, [H] | 110.9

## c1nnncc1CSC1CC2CCCCC2CCCN1

C-S: [CH2]c1cnnnc1 + [S]C1CC2CCCCC2CCCN1 | 61.7
C-S: [S]Cc1cnnnc1 + [CH]1CC2CCCCC2CCCN1 | 67.9
C-H: c1nnncc1CS[C]1CC2CCCCC2CCCN1 + hydrogen atom, [H] | 82.9
C-H: [CH](SC1CC2CCCCC2CCCN1)c1cnnnc1 + hydrogen atom, [H] | 83.9
N-H: c1nnncc1CSC1CC2CCCCC2CCC[N]1 + hydrogen atom, [H] | 91.0
C-H: c1nnncc1CSC1C[C]2CCCCC2CCCN1 + hydrogen atom, [H] | 92.8
C-H: [CH]1CCC2CCCCC2CC(SCc2cnnnc2)N1 + hydrogen atom, [H] | 93.3
C-H: c1nnncc1CSC1CC2CCCC[C]2CCCN1 + hydrogen atom, [H] | 94.8
C-C: [c]1cnnnc1 + [CH2]SC1CC2CCCCC2CCCN1 | 95.6
C-H: [CH]1CCNC(SCc2cnnnc2)CC2CCCCC12 + hydrogen atom, [H] | 95.6
C-H: [CH]1CNC(SCc2cnnnc2)CC2CCCCC2C1 + hydrogen atom, [H] | 95.9
C-H: [CH]1C(SCc2cnnnc2)NCCCC2CCCCC12 + hydrogen atom, [H] | 96.4
C-H: [CH]1CCCC2CC(SCc3cnnnc3)NCCCC12 + hydrogen atom, [H] | 98.8
C-H: [CH]1CCC2CCCNC(SCc3cnnnc3)CC2C1 + hydrogen atom, [H] | 99.0
C-H: [CH]1CCC2CC(SCc3cnnnc3)NCCCC2C1 + hydrogen atom, [H] | 99.1
C-H: [CH]1CCCC2CCCNC(SCc3cnnnc3)CC12 + hydrogen atom, [H] | 99.4
C-H: [c]1nnncc1CSC1CC2CCCCC2CCCN1 + hydrogen atom, [H] | 107.6